## Conformers (calculated, gas phase, atoms numbered as in the SMILES, hydrogens last, from a machine-learned potential, ±0.4 kJ/mol)

### O=C[C@H]1c2ncnnc2C[C@@]1(NO)C(=O)O

conformer: shape, ΔE (kJ/mol)
- 1: O1-C2-C3-C4 -149°; C10-C11-N12-O13 -72°; C11-N12-O13-H23 130°; C10-C11-C14-O15 71°; C11-C14-O16-H24 179°, 0.0
- 2: O1-C2-C3-C4 -147°; C10-C11-N12-O13 -75°; C11-N12-O13-H23 130°; C10-C11-C14-O15 -113°; C11-C14-O16-H24 -179°, 0.6
- 3: O1-C2-C3-C4 -133°; C10-C11-N12-O13 -44°; C11-N12-O13-H23 -133°; C10-C11-C14-O15 -104°; C11-C14-O16-H24 -177°, 3.1
- 4: O1-C2-C3-C4 -102°; C10-C11-N12-O13 -68°; C11-N12-O13-H23 124°; C10-C11-C14-O15 176°; C11-C14-O16-H24 -178°, 3.3
- 5: O1-C2-C3-C4 -135°; C10-C11-N12-O13 -172°; C11-N12-O13-H23 -56°; C10-C11-C14-O15 59°; C11-C14-O16-H24 180°, 5.9

### O=C/C=C(\SCOC(F)(F)F)n1ncnn1

- 1: O1-C2-C3-C4 175°; C3-C4-S5-C6 124°; C4-S5-C6-O7 -69°; S5-C6-O7-C8 122°; C6-O7-C8-F9 -58°, 0.0
- 2: O1-C2-C3-C4 -177°; C3-C4-S5-C6 -122°; C4-S5-C6-O7 70°; S5-C6-O7-C8 -120°; C6-O7-C8-F9 -62°, 0.0
- 3: O1-C2-C3-C4 -176°; C3-C4-S5-C6 -122°; C4-S5-C6-O7 62°; S5-C6-O7-C8 91°; C6-O7-C8-F9 -179°, 1.2
- 4: O1-C2-C3-C4 176°; C3-C4-S5-C6 125°; C4-S5-C6-O7 -66°; S5-C6-O7-C8 -92°; C6-O7-C8-F9 59°, 4.2